Isomers (computed, isolated molecules, 298.15 K, ±1 kJ/mol)

C7H10O2

isomer: enthalpy above the lowest of these (kJ/mol)
C=COC/C=C\C(C)=O: 1.4
C=COC/C=C/C(C)=O: 0.0

C15H15NO2

C=CC/C=C/C=C\C=C/c1ccc([N+](=O)[O-])cc1: 17.2
C=CC/C=C/C=C/C=C\c1ccc([N+](=O)[O-])cc1: 10.4
C=CC/C=C/C=C\C=C\c1ccc([N+](=O)[O-])cc1: 5.9
C=CC/C=C/C=C/C=C/c1ccc([N+](=O)[O-])cc1: 0.0